# Electron affinities of radicals, computed (isolated molecules, 298.15 K, from a machine-learned potential, ±2 kJ/mol)

radical,anion,electron affinity (kJ/mol)
CS(=O)(=O)CN(C=O)C[CH]C#N,CS(=O)(=O)CN(C=O)C[CH-]C#N,241
CS(=O)(=O)[CH]N(C=O)CCC#N,CS(=O)(=O)[CH-]N(C=O)CCC#N,261
[CH2]S(=O)(=O)CN(C=O)CCC#N,[CH2-]S(=O)(=O)CN(C=O)CCC#N,290